**Computed reaction thermochemistry (gas phase, 298.15 K, from a machine-learned potential, ±3 kJ/mol)**

reaction,type,heat of reaction (kJ/mol),ΔG (kJ/mol)
C#CC1CCCC1SC + methane (C) → acetylene (C#C) + CSC1CCCC1C,exchange of groups with methane,28.1,26.0
c1scc2c1CCSC2 + hydrogen peroxide (OO) → O=S1CCc2cscc2C1 + water (O),oxidation of the sulfur atom with hydrogen peroxide,-218.6,-212.5
CSCC(=O)OCBr + methane (C) → CCSC + O=COCBr,exchange of groups with methane,46.2,34.7